Geometry, computed (isolated molecules, Å, at the energy minimum):

**C[Si](C)(C)/C=C/C=C/B(O)O, C7H15BO2Si**

Rotational constants (GHz): 2.340, 0.272, 0.264

26
C[Si](C)(C)/C=C/C=C/B(O)O
H -2.542 2.103 -0.072
C -0.180 -2.065 -1.970
C -1.867 2.408 0.725
C 1.287 -3.223 0.455
H 1.582 -4.118 -0.095
Si 1.142 -1.753 -0.688
H -1.622 4.803 3.043
H -0.278 -1.221 -2.655
C -0.761 1.663 0.912
H 3.566 -1.242 -0.794
H 0.070 -2.945 -2.564
H -3.857 4.125 0.694
C -0.421 0.491 0.123
H 2.036 -3.046 1.228
H 1.353 0.076 1.113
B -2.184 3.658 1.591
C 0.689 -0.248 0.312
H 2.731 -0.614 -2.213
H -1.152 -2.241 -1.509
H -1.126 0.223 -0.660
O -1.323 4.017 2.583
H -0.065 1.941 1.697
O -3.300 4.433 1.407
C 2.786 -1.458 -1.525
H 3.097 -2.337 -2.093
H 0.338 -3.430 0.952

**C[Si](C)(C)/C=C\C=C/B(O)O, C7H15BO2Si**

Rotational constants (GHz): 2.194, 0.346, 0.330

26
C[Si](C)(C)/C=C\C=C/B(O)O
H 1.356 2.584 -1.096
C 1.800 0.109 -3.146
H 2.874 0.235 -3.293
H 1.295 0.920 -3.673
H -4.766 -0.623 1.729
C -0.489 -0.128 -1.223
C -0.770 -0.040 1.230
C -1.504 -0.084 2.364
C 1.873 1.763 -0.596
H 0.300 0.118 1.322
H 1.646 1.830 0.468
C 2.275 -1.270 -0.472
O -3.636 -0.278 3.752
H -2.340 -0.340 -0.227
H 1.506 -0.829 -3.617
H -0.939 0.049 3.283
B -3.040 -0.297 2.518
O -3.855 -0.514 1.447
Si 1.364 0.120 -1.330
C -1.274 -0.183 -0.126
H -1.008 -0.250 -2.172
H 2.024 -2.231 -0.921
H 3.354 -1.130 -0.561
H -3.022 -0.121 4.468
H 2.032 -1.327 0.589
H 2.946 1.918 -0.720

**C[Si](C)(C)/C=C\C=C\B(O)O, C7H15BO2Si**

Rotational constants (GHz): 1.901, 0.378, 0.350

26
C[Si](C)(C)/C=C\C=C\B(O)O
C -0.001 -0.549 3.631
C 0.830 1.161 -2.501
H -0.177 0.005 -1.082
C 1.327 1.217 -0.077
H -2.103 1.105 1.767
H -1.386 -0.579 -4.296
H 1.167 -2.465 1.266
H -0.194 0.418 4.097
H -0.710 -1.266 4.047
C 1.099 0.804 1.187
O 0.223 1.018 -5.000
H -2.069 0.169 0.274
C 0.600 0.744 -1.242
H 1.002 -0.866 3.920
H 0.068 -2.107 -0.064
H 0.915 1.673 -5.084
C 0.160 -2.123 1.022
H -2.636 -0.577 1.767
H 1.729 1.254 1.951
H 1.613 1.903 -2.647
H -0.547 -2.861 1.406
C -1.903 0.116 1.351
O -0.951 -0.317 -3.482
B 0.018 0.614 -3.708
Si -0.171 -0.445 1.773
H 2.100 1.954 -0.276